**Isomers, computed (gas phase, 298.15 K, from a machine-learned potential, ±1.3 kJ/mol)**

C16H29FN2OS

| isomer | enthalpy above the lowest of these (kJ/mol) |
| --- | --- |
| CC(C)[C@@H]1N[C@H](F)C[C@@H]1S[C@@H]1CC[C@@H]2[C@@H](COC[C@@H]2N)C1 | 25 |
| CC(C)[C@@H]1N[C@@H](F)C[C@@H]1S[C@H]1CC[C@@H]2[C@@H](COC[C@@H]2N)C1 | 11 |
| CC(C)[C@@H]1N[C@@H](F)C[C@@H]1S[C@@H]1CC[C@H]2[C@@H](COC[C@@H]2N)C1 | 19 |
| CC(C)[C@@H]1N[C@@H](F)C[C@@H]1S[C@H]1CC[C@@H]2[C@@H](COC[C@H]2N)C1 | 0 |

C10H16ClN4O3P

| isomer | enthalpy above the lowest of these (kJ/mol) |
| --- | --- |
| C=CN([P@@](C)CCO)[C@](C)(C(=O)O)n1cnc(Cl)n1 | 0 |
| C=CN([P@@](C)CCO)[C@@](C)(C(=O)O)n1cnc(Cl)n1 | 12 |

C11H17N2O5PS3

| isomer | enthalpy above the lowest of these (kJ/mol) |
| --- | --- |
| CO[C@@]1(OCC[P@@](C)c2nsc(SC)n2)OCS[C@H]1C(=O)O | 6 |
| CO[C@@]1(OCC[P@](C)c2nsc(SC)n2)OCS[C@H]1C(=O)O | 5 |
| CO[C@@]1(OCC[P@](C)c2nsc(SC)n2)OCS[C@@H]1C(=O)O | 8 |
| CO[C@@]1(OCC[P@@](C)c2nsc(SC)n2)OCS[C@@H]1C(=O)O | 0 |